Conformers (computed, gas phase, atoms numbered as in the SMILES, hydrogens last, ±0.4 kJ/mol)

C#C[C@H]1COC[C@@H](N)[C@@H]1P(C)C:

conformer: shape | ΔE (kJ/mol)
- 1: C6-C7-N8-H20 61°; C7-C9-P10-C11 68°; C2 on C3 axial; N8 on C7 axial; P10 on C9 axial | 0.00
- 2: C6-C7-N8-H20 176°; C7-C9-P10-C11 -33°; C2 on C3 axial; N8 on C7 axial; P10 on C9 axial | 9.42
- 3: C6-C7-N8-H20 58°; C7-C9-P10-C11 162°; C2 on C3 axial; N8 on C7 axial; P10 on C9 axial | 10.34
- 4: C6-C7-N8-H20 54°; C7-C9-P10-C11 175° | 16.66
- 5: C6-C7-N8-H20 -60°; C7-C9-P10-C11 163° | 17.31

N#CCC(=O)OC(=O)CCC(=O)O:

- 1: C2-C3-C4-O5 146°; C3-C4-O6-C7 -45°; C4-O6-C7-O8 -16°; O6-C7-C9-C10 167°; C7-C9-C10-C11 -67° | 0.00
- 2: C2-C3-C4-O5 149°; C3-C4-O6-C7 -46°; C4-O6-C7-O8 -17°; O6-C7-C9-C10 -178°; C7-C9-C10-C11 -175° | 4.17
- 3: C2-C3-C4-O5 144°; C3-C4-O6-C7 -45°; C4-O6-C7-O8 -14°; O6-C7-C9-C10 32°; C7-C9-C10-C11 59° | 4.97
- 4: C2-C3-C4-O5 144°; C3-C4-O6-C7 -40°; C4-O6-C7-O8 -10°; O6-C7-C9-C10 -125°; C7-C9-C10-C11 73° | 7.97